**Computed bond dissociation enthalpies (isolated molecules, 298.15 K, ±0.4 kcal/mol)**

O=Cc1coc(C=O)n1:

bond: radicals formed; bond dissociation enthalpy (kcal/mol)
- C-H: O=Cc1[c]oc(C=O)n1 + hydrogen atom ([H]); 122.5
- C-C: formyl radical ([CH]=O) + O=Cc1n[c]co1; 103.7
- C-C: O=Cc1co[c]n1 + formyl radical ([CH]=O); 102.2
- C-H: O=[C]c1nc(C=O)co1 + hydrogen atom ([H]); 93.4
- C-H: O=[C]c1coc(C=O)n1 + hydrogen atom ([H]); 92.4

CC(N)(C#N)C(F)F:

- C-F: CC(N)(C#N)[CH]F + fluorine atom ([F]); 121.7
- C-C: C[C](N)C(F)F + [C]#N; 108.1
- N-H: CC([NH])(C#N)C(F)F + hydrogen atom ([H]); 104.9
- C-H: [CH2]C(N)(C#N)C(F)F + hydrogen atom ([H]); 104.1
- C-H: CC(N)(C#N)[C](F)F + hydrogen atom ([H]); 103.6
- C-N: C[C](C#N)C(F)F + amino radical ([NH2]); 79.4
- C-C: methyl radical ([CH3]) + N#C[C](N)C(F)F; 76.8
- C-C: C[C](N)C#N + F[CH]F; 76.5

O=CC=COC(F)(F)F:

- C-F: O=CC=CO[C](F)F + fluorine atom ([F]); 127.8
- C-H: O=C[C]=COC(F)(F)F + hydrogen atom ([H]); 116.2
- C-H: O=CC=[C]OC(F)(F)F + hydrogen atom ([H]); 113.3
- C-O: [CH]=CC=O + [O]C(F)(F)F; 110.0
- C-C: formyl radical ([CH]=O) + [CH]=COC(F)(F)F; 99.9
- C-H: O=[C]C=COC(F)(F)F + hydrogen atom ([H]); 90.1
- C-O: [O]C=CC=O + F[C](F)F; 80.3

N#CC(O)CCN:

- C-C: [C]#N + NCC[CH]O; 113.3
- O-H: N#CC([O])CCN + hydrogen atom ([H]); 109.7
- C-H: N#CC(O)[CH]CN + hydrogen atom ([H]); 101.9
- N-H: N#CC(O)CC[NH] + hydrogen atom ([H]); 100.7
- C-H: N#CC(O)C[CH]N + hydrogen atom ([H]); 93.3
- C-N: [CH2]CC(O)C#N + amino radical ([NH2]); 89.6
- C-O: N#C[CH]CCN + hydroxyl radical ([OH]); 89.3
- C-C: [CH2]C(O)C#N + [CH2]N; 88.6
- C-H: N#C[C](O)CCN + hydrogen atom ([H]); 84.8
- C-C: N#C[CH]O + [CH2]CN; 83.1

Fc1ncc(Br)cn1:

- C-F: fluorine atom ([F]) + Brc1cn[c]nc1; 129.2
- C-H: Fc1n[c]c(Br)cn1 + hydrogen atom ([H]); 109.3
- C-Br: Fc1nc[c]cn1 + bromine atom ([Br]); 82.6

CC(F)C(=O)O:

- O-H: CC(F)C([O])=O + hydrogen atom ([H]); 110.5
- C-O: CC(F)[C]=O + hydroxyl radical ([OH]); 107.9
- C-H: [CH2]C(F)C(=O)O + hydrogen atom ([H]); 103.4
- C-F: C[CH]C(=O)O + fluorine atom ([F]); 103.4
- C-H: C[C](F)C(=O)O + hydrogen atom ([H]); 89.9
- C-C: C[CH]F + O=[C]O; 88.8
- C-C: methyl radical ([CH3]) + O=C(O)[CH]F; 85.8

C=Cn1cncn1:

- C-H: C=Cn1cn[c]n1 + hydrogen atom ([H]); 118.7
- C-H: C=Cn1[c]ncn1 + hydrogen atom ([H]); 118.5
- C-H: [CH]=Cn1cncn1 + hydrogen atom ([H]); 113.7
- C-H: C=[C]n1cncn1 + hydrogen atom ([H]); 112.6
- C-N: vinyl radical ([CH]=C) + C1=NC=N[N]1; 108.7

CC(=O)CCO[SiH3]:

- O-Si: CC(=O)CC[O] + [SiH3]; 112.3
- C-H: [CH2]C(=O)CCO[SiH3] + hydrogen atom ([H]); 96.2
- C-O: [CH2]CC(C)=O + [O][SiH3]; 96.1
- C-H: CC(=O)C[CH]O[SiH3] + hydrogen atom ([H]); 95.4
- C-H: CC(=O)[CH]CO[SiH3] + hydrogen atom ([H]); 93.1
- Si-H: CC(=O)CCO[SiH2] + hydrogen atom ([H]); 91.7
- C-C: methyl radical ([CH3]) + O=[C]CCO[SiH3]; 84.9
- C-C: acetyl radical (C[C]=O) + [CH2]CO[SiH3]; 84.2
- C-C: [CH2]C(C)=O + [CH2]O[SiH3]; 81.8